Calculated isomers (gas phase, 298.15 K, ±0.03 eV):

C10H13NO2

| isomer | relative enthalpy (eV) |
| --- | --- |
| COC(=O)c1ccncc1C(C)C | 0.000 |
| C=CO[C@H](/C=C/c1ccco1)CN | 2.200 |
| COc1cccc(C(=O)CCN)c1 | 0.523 |
| C=C(C)CNC(=O)Cc1ccco1 | 0.762 |

C7H12FNO

| isomer | relative enthalpy (eV) |
| --- | --- |
| C=CCCC(=O)N(C)CF | 0.208 |
| C=CCCNC(=O)CCF | 0.000 |
| C/N=C(\CF)CCC(C)=O | 0.423 |

C10H14FNO2

| isomer | relative enthalpy (eV) |
| --- | --- |
| CN(C)CC(O)(O)c1ccc(F)cc1 | 0.000 |
| COc1ccc(C[C@](N)(O)CF)cc1 | 0.023 |

C14H15FSi

| isomer | relative enthalpy (eV) |
| --- | --- |
| Fc1ccc([SiH2]CCc2ccccc2)cc1 | 0.163 |
| Cc1ccc(C[SiH2]c2ccc(F)cc2)cc1 | 0.000 |